Reaction thermochemistry, computed (gas phase, 298.15 K, ±2 kJ/mol)

reaction	type	heat of reaction (kJ/mol)	Gibbs energy of reaction (kJ/mol)
OOCCl + dimethyl sulfide (CSC) = OCCl + dimethyl sulfoxide (CS(C)=O)	oxidation of dimethyl sulfide by the hydroperoxide	-189.7	-188.1
OOCF + hydrogen ([H][H]) = OCF + water (O)	reduction of the hydroperoxide with hydrogen	-319.1	-328.2
OOCOC(F)(F)F + hydrogen ([H][H]) = OCOC(F)(F)F + water (O)	reduction of the hydroperoxide with hydrogen	-321.2	-330.9